Conformers (calculated, gas phase, atoms numbered as in the SMILES, hydrogens last, ±0.004 eV)

CC(C)c1c(CN)cccc1[N+](=O)[O-]

conformer: shape, ΔE (eV)
1: C1-C2-C4-C5 139°; C4-C5-C6-N7 -76°; C5-C6-N7-H24 -177°; C10-C11-N12-O13 118°, 0.000
2: C1-C2-C4-C5 139°; C4-C5-C6-N7 168°; C5-C6-N7-H24 172°; C10-C11-N12-O13 -58°, 0.027
3: C1-C2-C4-C5 139°; C4-C5-C6-N7 -84°; C5-C6-N7-H24 -57°; C10-C11-N12-O13 118°, 0.028
4: C1-C2-C4-C5 139°; C4-C5-C6-N7 174°; C5-C6-N7-H24 -58°; C10-C11-N12-O13 -60°, 0.049
5: C1-C2-C4-C5 76°; C4-C5-C6-N7 111°; C5-C6-N7-H24 179°; C10-C11-N12-O13 52°, 0.056

C[Si](C)(C)[C@@H]1O[C@@H]1c1cccs1

1: C1-Si2-C5-O6 160°; O6-C7-C8-C9 26°, 0.000
2: C1-Si2-C5-O6 155°; O6-C7-C8-C9 -150°, 0.015

C[Si](C)(C)[C@@H]1O[C@H]1c1cccs1

1: C1-Si2-C5-O6 49°; O6-C7-C8-C9 -161°, 0.000
2: C1-Si2-C5-O6 -70°; O6-C7-C8-C9 12°, 0.023

CS(=O)(=O)C(=O)Cc1ccc([N+](=O)[O-])cc1

1: C1-S2-C5-O6 7°; S2-C5-C7-C8 106°; C5-C7-C8-C9 86°; C10-C11-N12-O13 179°, 0.000
2: C1-S2-C5-O6 -6°; S2-C5-C7-C8 -110°; C5-C7-C8-C9 86°; C10-C11-N12-O13 -1°, 0.000
3: C1-S2-C5-O6 0°; S2-C5-C7-C8 -178°; C5-C7-C8-C9 -89°; C10-C11-N12-O13 0°, 0.008